Reaction enthalpies from bond strengths, calculated (isolated molecules, 298.15 K, bond dissociation enthalpies in kJ/mol, ±2 kJ/mol)

CC(C)(C)C1CCN(CO)C1 + [H][H] -> OCN1CCCC1 + CC(C)C
Broken: C-C in CC(C)(C)C1CCN(CO)C1 348, H-H in [H][H] 435
Formed: C-H in OCN1CCCC1 408, C-H in CC(C)C 405
ΔH = 783 - 813 = -30 kJ/mol